**Geometry, calculated (isolated molecules, Å, at the energy minimum)**

17
C8H8O
H 3.4220 1.2985 -1.0509
O 0.8643 -2.0067 1.3691
C 2.5414 1.8288 -1.3879
H -1.3990 -2.8347 2.0571
H -2.1132 -2.1788 0.5578
H 2.6886 2.7012 -2.0065
H 1.9669 -0.2991 0.1320
C -1.3296 0.3990 -0.2324
H -3.2918 1.3655 -0.8397
H -2.0454 -1.1716 1.9867
C 1.3131 1.4132 -1.0463
H 0.4384 1.9514 -1.3889
C -2.3749 0.9122 -0.5548
C -1.5145 -1.9505 1.4395
C -0.1588 -1.4528 1.0258
C -0.1083 -0.2249 0.1595
C 1.1009 0.2492 -0.2201
SMILES: C#C/C(=C\C=C)C(C)=O

18
C9H7NO
H -0.4281 -1.5560 -2.4431
H 0.1813 0.3453 2.0305
C -0.0640 -0.5500 -2.2340
C 1.9083 -1.5723 2.2935
C 1.1176 -1.3736 -0.2340
H -1.8567 2.4816 1.2032
H 0.8905 -0.4682 -2.7540
N -1.7360 1.1943 -3.2328
O 1.6161 -2.1802 -1.0021
H -1.1889 2.1668 2.8982
H -1.1790 1.2053 -0.6139
C 0.1468 -0.3794 -0.7430
C -0.9959 0.4175 -2.8031
C -0.4576 0.9055 1.3685
C 1.5064 -1.4267 1.1656
H 2.2526 -1.6905 3.2918
C -0.5047 0.5749 -0.0421
C -1.2087 1.9057 1.8507
SMILES: C#CC(=O)/C(=C\C=C)CC#N